Conformers (computed, gas phase, atoms numbered as in the SMILES, hydrogens last, ±0.004 eV)

CS[C@@]1(C[C@@H]2CCC[C@@H](C(C)(C)C)O2)CCCCNC1

conformer: shape, ΔE (eV)
1: C1-S2-C3-C4 72°; S2-C3-C4-C5 -169°; C3-C4-C5-C6 -155°; C8-C9-C10-C11 -177°; C4 on C5 axial; C10 on C9 equatorial, 0.000
2: C1-S2-C3-C4 71°; S2-C3-C4-C5 -162°; C3-C4-C5-C6 -74°; C8-C9-C10-C11 -177°; C4 on C5 axial; C10 on C9 equatorial, 0.106
3: C1-S2-C3-C4 69°; S2-C3-C4-C5 65°; C3-C4-C5-C6 -150°; C8-C9-C10-C11 65°, 0.110
4: C1-S2-C3-C4 -171°; S2-C3-C4-C5 85°; C3-C4-C5-C6 -66°; C8-C9-C10-C11 -59°; C4 on C5 axial; C10 on C9 equatorial, 0.119
5: C1-S2-C3-C4 -86°; S2-C3-C4-C5 69°; C3-C4-C5-C6 -100°; C8-C9-C10-C11 -177°; C4 on C5 axial; C10 on C9 equatorial, 0.119

CS[C@@]1(C[C@@H]2CCC[C@H](C(C)(C)C)O2)CCCCNC1

1: C1-S2-C3-C4 -58°; S2-C3-C4-C5 -168°; C3-C4-C5-C6 -152°; C8-C9-C10-C11 58°; C4 on C5 equatorial; C10 on C9 equatorial, 0.000
2: C1-S2-C3-C4 65°; S2-C3-C4-C5 -175°; C3-C4-C5-C6 -153°; C8-C9-C10-C11 -63°; C4 on C5 equatorial; C10 on C9 equatorial, 0.007
3: C1-S2-C3-C4 54°; S2-C3-C4-C5 164°; C3-C4-C5-C6 -172°; C8-C9-C10-C11 54°, 0.050
4: C1-S2-C3-C4 -89°; S2-C3-C4-C5 55°; C3-C4-C5-C6 -172°; C8-C9-C10-C11 58°; C4 on C5 equatorial; C10 on C9 equatorial, 0.065
5: C1-S2-C3-C4 -40°; S2-C3-C4-C5 -72°; C3-C4-C5-C6 -177°; C8-C9-C10-C11 -66°; C4 on C5 equatorial; C10 on C9 equatorial, 0.076

O=C(O)/C=C/C=C/C=C/c1ccc(Cl)cc1

1: O1-C2-O3-H17 0°; O1-C2-C4-C5 0°; C4-C5-C6-C7 -180°; C6-C7-C8-C9 180°; C8-C9-C10-C11 0°, 0.000
2: O1-C2-O3-H17 0°; O1-C2-C4-C5 180°; C4-C5-C6-C7 180°; C6-C7-C8-C9 180°; C8-C9-C10-C11 0°, 0.016
3: O1-C2-O3-H17 0°; O1-C2-C4-C5 0°; C4-C5-C6-C7 -180°; C6-C7-C8-C9 25°; C8-C9-C10-C11 10°, 0.144

O=C(O)/C=C/C=C\C=C/c1ccc(Cl)cc1

1: O1-C2-O3-H17 0°; O1-C2-C4-C5 0°; C4-C5-C6-C7 179°; C6-C7-C8-C9 174°; C8-C9-C10-C11 -40°, 0.000
2: O1-C2-O3-H17 0°; O1-C2-C4-C5 180°; C4-C5-C6-C7 -179°; C6-C7-C8-C9 -174°; C8-C9-C10-C11 -143°, 0.019
3: O1-C2-O3-H17 0°; O1-C2-C4-C5 0°; C4-C5-C6-C7 -166°; C6-C7-C8-C9 48°; C8-C9-C10-C11 -133°, 0.098

COC(=O)c1cscc1CO

1: C1-O2-C3-O4 1°; O2-C3-C5-C6 8°; C8-C9-C10-O11 115°; C9-C10-O11-H19 71°; hydrogen bond O11-H···O4 1.98 Å, 0.000
2: C1-O2-C3-O4 -1°; O2-C3-C5-C6 -1°; C8-C9-C10-O11 0°; C9-C10-O11-H19 180°, 0.098
3: C1-O2-C3-O4 -1°; O2-C3-C5-C6 170°; C8-C9-C10-O11 -109°; C9-C10-O11-H19 -67°, 0.105

CC[C@@H]1CS[C@H](N(N)Cc2cnc3ccccc3c2)C[C@H]1O

1: C1-C2-C3-C4 70°; S5-C6-N7-N8 -57°; C6-N7-N8-H32 -160°; C6-N7-C9-C10 170°; N7-C9-C10-C11 -53°, 0.000
2: C1-C2-C3-C4 -177°; S5-C6-N7-N8 -61°; C6-N7-N8-H32 -83°; C6-N7-C9-C10 164°; N7-C9-C10-C11 132°; C2 on C3 axial; N7 on C6 equatorial; O22 on C21 axial, 0.058
3: C1-C2-C3-C4 -58°; S5-C6-N7-N8 -56°; C6-N7-N8-H32 38°; C6-N7-C9-C10 163°; N7-C9-C10-C11 -64°, 0.145
4: C1-C2-C3-C4 -72°; S5-C6-N7-N8 -64°; C6-N7-N8-H32 -77°; C6-N7-C9-C10 61°; N7-C9-C10-C11 64°, 0.154
5: C1-C2-C3-C4 -152°; S5-C6-N7-N8 -179°; C6-N7-N8-H32 88°; C6-N7-C9-C10 -170°; N7-C9-C10-C11 -156°; C2 on C3 equatorial; N7 on C6 axial; O22 on C21 equatorial, 0.167